Bond dissociation enthalpies of Oc1cc(Cl)ccn1, computed (gas phase, 298.15 K, from a machine-learned potential, ±1.9 kJ/mol)

| bond | radicals formed | bond dissociation enthalpy (kJ/mol) |
| --- | --- | --- |
| C-H | Oc1[c]c(Cl)ccn1 + hydrogen atom, [H] | 488.0 |
| C-H | Oc1cc(Cl)[c]cn1 + hydrogen atom, [H] | 487.6 |
| C-O | hydroxyl radical, [OH] + Clc1c[c]ncc1 | 481.9 |
| C-H | Oc1cc(Cl)c[c]n1 + hydrogen atom, [H] | 455.3 |
| O-H | [O]c1cc(Cl)ccn1 + hydrogen atom, [H] | 410.9 |
| C-Cl | Oc1c[c]ccn1 + chlorine atom, [Cl] | 403.2 |